**Conformers, computed (isolated molecules, atoms numbered as in the SMILES, hydrogens last, ±0.004 eV)**

CO[C@]1(C)C[C@@]1(Cc1ncncn1)P(C)C:

conformer,shape,ΔE (eV)
1,C1-O2-C3-C4 -62°; C5-C6-C7-C8 79°; C6-C7-C8-N9 118°; C5-C6-P14-C15 -79°,0.000
2,C1-O2-C3-C4 74°; C5-C6-C7-C8 78°; C6-C7-C8-N9 -63°; C5-C6-P14-C15 -78°,0.010
3,C1-O2-C3-C4 71°; C5-C6-C7-C8 -124°; C6-C7-C8-N9 155°; C5-C6-P14-C15 -79°,0.014
4,C1-O2-C3-C4 -51°; C5-C6-C7-C8 -170°; C6-C7-C8-N9 -119°; C5-C6-P14-C15 -95°,0.042
5,C1-O2-C3-C4 -58°; C5-C6-C7-C8 -28°; C6-C7-C8-N9 66°; C5-C6-P14-C15 -86°,0.053

CC(C)CCCCF:

conformer,shape,ΔE (eV)
1,C1-C2-C4-C5 -62°; C2-C4-C5-C6 -175°; C4-C5-C6-C7 180°; C5-C6-C7-F8 -63°,0.000
2,C1-C2-C4-C5 179°; C2-C4-C5-C6 -60°; C4-C5-C6-C7 -175°; C5-C6-C7-F8 62°,0.014
3,C1-C2-C4-C5 -62°; C2-C4-C5-C6 -171°; C4-C5-C6-C7 -64°; C5-C6-C7-F8 -59°,0.018
4,C1-C2-C4-C5 -179°; C2-C4-C5-C6 57°; C4-C5-C6-C7 58°; C5-C6-C7-F8 58°,0.025
5,C1-C2-C4-C5 174°; C2-C4-C5-C6 180°; C4-C5-C6-C7 66°; C5-C6-C7-F8 176°,0.047

CC(=O)OC/N=C/N:

conformer,shape,ΔE (eV)
1,C1-C2-O4-C5 -176°; C2-O4-C5-N6 79°; O4-C5-N6-C7 -112°; N6-C7-N8-H15 -14°,0.000
2,C1-C2-O4-C5 175°; C2-O4-C5-N6 -80°; O4-C5-N6-C7 111°; N6-C7-N8-H15 -11°,0.012
3,C1-C2-O4-C5 -179°; C2-O4-C5-N6 -179°; O4-C5-N6-C7 2°; N6-C7-N8-H15 15°,0.065

CCO[C@](C)(Cl)[C@H](C)N1CCCS[C@H]1N:

conformer,shape,ΔE (eV)
1,C1-C2-O3-C4 169°; C2-O3-C4-C5 49°; O3-C4-C7-C8 53°; C4-C7-N9-C10 -84°; S13-C14-N15-H35 -40°; C7 on N9 equatorial; N15 on C14 axial; hydrogen bond N15-H···O3 2.27 Å,0.000
2,C1-C2-O3-C4 172°; C2-O3-C4-C5 47°; O3-C4-C7-C8 49°; C4-C7-N9-C10 57°; S13-C14-N15-H35 -63°; C7 on N9 equatorial; N15 on C14 equatorial,0.021
3,C1-C2-O3-C4 168°; C2-O3-C4-C5 49°; O3-C4-C7-C8 162°; C4-C7-N9-C10 55°; S13-C14-N15-H35 -67°; C7 on N9 equatorial; N15 on C14 equatorial,0.033
4,C1-C2-O3-C4 169°; C2-O3-C4-C5 47°; O3-C4-C7-C8 47°; C4-C7-N9-C10 -136°; S13-C14-N15-H35 75°; C7 on N9 axial; N15 on C14 axial,0.053
5,C1-C2-O3-C4 170°; C2-O3-C4-C5 44°; O3-C4-C7-C8 49°; C4-C7-N9-C10 -152°; S13-C14-N15-H35 -44°,0.111

CCO[C@](C)(Cl)[C@H](C)N1CCCS[C@@H]1N:

conformer,shape,ΔE (eV)
1,C1-C2-O3-C4 166°; C2-O3-C4-C5 53°; O3-C4-C7-C8 -173°; C4-C7-N9-C10 105°; S13-C14-N15-H35 54°; C7 on N9 equatorial; N15 on C14 equatorial,0.000
2,C1-C2-O3-C4 171°; C2-O3-C4-C5 47°; O3-C4-C7-C8 50°; C4-C7-N9-C10 -144°; S13-C14-N15-H35 71°,0.038
3,C1-C2-O3-C4 -145°; C2-O3-C4-C5 166°; O3-C4-C7-C8 -176°; C4-C7-N9-C10 95°; S13-C14-N15-H35 62°; C7 on N9 equatorial; N15 on C14 equatorial,0.050
4,C1-C2-O3-C4 172°; C2-O3-C4-C5 47°; O3-C4-C7-C8 47°; C4-C7-N9-C10 -144°; S13-C14-N15-H35 -51°,0.060
5,C1-C2-O3-C4 171°; C2-O3-C4-C5 47°; O3-C4-C7-C8 53°; C4-C7-N9-C10 -166°; S13-C14-N15-H35 -69°,0.095

CCO[C@](C)(Cl)[C@@H](C)N1CCCS[C@H]1N:

conformer,shape,ΔE (eV)
1,C1-C2-O3-C4 168°; C2-O3-C4-C5 50°; O3-C4-C7-C8 57°; C4-C7-N9-C10 122°; S13-C14-N15-H35 -165°; C7 on N9 equatorial; N15 on C14 axial,0.000
2,C1-C2-O3-C4 -162°; C2-O3-C4-C5 180°; O3-C4-C7-C8 -180°; C4-C7-N9-C10 -90°; S13-C14-N15-H35 -175°; C7 on N9 axial; N15 on C14 axial,0.001
3,C1-C2-O3-C4 -159°; C2-O3-C4-C5 176°; O3-C4-C7-C8 -53°; C4-C7-N9-C10 -123°; S13-C14-N15-H35 -171°; C7 on N9 axial; N15 on C14 axial,0.024
4,C1-C2-O3-C4 74°; C2-O3-C4-C5 36°; O3-C4-C7-C8 53°; C4-C7-N9-C10 -104°; S13-C14-N15-H35 -174°; C7 on N9 axial; N15 on C14 axial,0.046
5,C1-C2-O3-C4 -105°; C2-O3-C4-C5 50°; O3-C4-C7-C8 170°; C4-C7-N9-C10 96°; S13-C14-N15-H35 65°; C7 on N9 equatorial; N15 on C14 axial,0.094